**Calculated conformers (gas phase, atoms numbered as in the SMILES, hydrogens last, machine-learned potential, ±0.004 eV)**

**N[C@H]1N[C@](C(F)(F)F)(S(N)(=O)=O)C[C@@H]2CCC[C@@H]21**

| conformer | shape | ΔE (eV) |
| --- | --- | --- |
| 1 | H19-N1-C2-N3 -51°; N3-C4-C5-F6 -45°; N3-C4-S9-N10 -172°; C4-S9-N10-H23 132° | 0.000 |
| 2 | H19-N1-C2-N3 69°; N3-C4-C5-F6 -45°; N3-C4-S9-N10 -173°; C4-S9-N10-H23 134° | 0.004 |
| 3 | H19-N1-C2-N3 -75°; N3-C4-C5-F6 55°; N3-C4-S9-N10 48°; C4-S9-N10-H23 100° | 0.033 |
| 4 | H19-N1-C2-N3 68°; N3-C4-C5-F6 68°; N3-C4-S9-N10 -58°; C4-S9-N10-H23 118° | 0.099 |
| 5 | H19-N1-C2-N3 -172°; N3-C4-C5-F6 51°; N3-C4-S9-N10 49°; C4-S9-N10-H23 -107° | 0.110 |

**N[C@H]1N[C@@](C(F)(F)F)(S(N)(=O)=O)C[C@H]2CCC[C@H]21**

| conformer | shape | ΔE (eV) |
| --- | --- | --- |
| 1 | H19-N1-C2-N3 -52°; N3-C4-C5-F6 -74°; N3-C4-S9-N10 54°; C4-S9-N10-H23 81°; N1 on C2 equatorial; C5 on C4 axial; S9 on C4 equatorial; C15 on C14 equatorial; C17 on C18 axial | 0.000 |
| 2 | H19-N1-C2-N3 -51°; N3-C4-C5-F6 64°; N3-C4-S9-N10 -46°; C4-S9-N10-H23 123°; N1 on C2 equatorial; C5 on C4 axial; S9 on C4 equatorial; C15 on C14 equatorial; C17 on C18 axial | 0.003 |
| 3 | H19-N1-C2-N3 -42°; N3-C4-C5-F6 67°; N3-C4-S9-N10 -44°; C4-S9-N10-H23 -96° | 0.092 |
| 4 | H19-N1-C2-N3 167°; N3-C4-C5-F6 60°; N3-C4-S9-N10 -23°; C4-S9-N10-H23 -138°; hydrogen bond N1-H···O11 2.22 Å | 0.139 |

**CC(=O)Nc1ccc(O)c(C(=O)O)c1C(=O)Nc1ccccc1**

| conformer | shape | ΔE (eV) |
| --- | --- | --- |
| 1 | C1-C2-N4-C5 -179°; C2-N4-C5-C6 -100°; C7-C8-O9-H30 -177°; C8-C10-C11-O12 -12°; C10-C11-O13-H31 179°; hydrogen bond O9-H···O12 1.71 Å; hydrogen bond N17-H···O3 2.09 Å | 0.000 |
| 2 | C1-C2-N4-C5 -176°; C2-N4-C5-C6 -28°; C7-C8-O9-H30 178°; C8-C10-C11-O12 18°; C10-C11-O13-H31 179°; hydrogen bond N4-H···O16 2.05 Å; hydrogen bond O9-H···O12 1.74 Å | 0.030 |
| 3 | C1-C2-N4-C5 -180°; C2-N4-C5-C6 36°; C7-C8-O9-H30 -177°; C8-C10-C11-O12 -12°; C10-C11-O13-H31 -179°; hydrogen bond N4-H···O16 2.11 Å; hydrogen bond O9-H···O12 1.72 Å | 0.062 |
| 4 | C1-C2-N4-C5 -175°; C2-N4-C5-C6 -39°; C7-C8-O9-H30 178°; C8-C10-C11-O12 11°; C10-C11-O13-H31 178°; hydrogen bond N4-H···O16 2.13 Å; hydrogen bond O9-H···O12 1.72 Å | 0.068 |
| 5 | C1-C2-N4-C5 -178°; C2-N4-C5-C6 26°; C7-C8-O9-H30 -176°; C8-C10-C11-O12 155°; C10-C11-O13-H31 176°; hydrogen bond N4-H···O16 2.02 Å | 0.180 |

**NCC(=O)O/N=C/c1ccc(Cl)cc1**

| conformer | shape | ΔE (eV) |
| --- | --- | --- |
| 1 | H15-N1-C2-C3 57°; N1-C2-C3-O4 0°; C2-C3-O5-N6 -180°; C3-O5-N6-C7 180°; N6-C7-C8-C9 -180° | 0.000 |
| 2 | H15-N1-C2-C3 -58°; N1-C2-C3-O4 0°; C2-C3-O5-N6 0°; C3-O5-N6-C7 180°; N6-C7-C8-C9 -180° | 0.006 |
| 3 | H15-N1-C2-C3 158°; N1-C2-C3-O4 -22°; C2-C3-O5-N6 175°; C3-O5-N6-C7 176°; N6-C7-C8-C9 1° | 0.058 |
| 4 | H15-N1-C2-C3 148°; N1-C2-C3-O4 -10°; C2-C3-O5-N6 3°; C3-O5-N6-C7 -179°; N6-C7-C8-C9 -179° | 0.067 |